Relaxed molecules, calculated positions (bohr). Atoms in the order of the SMILES, hydrogens last

CC#C[C@@H]1C(=O)NC(=O)[C@@H]1c1ccco1

Double bonds: C5=O6, C8=O9
Triple bond: C2#C3
Aromatic bonds: C11:C12, C11:O15, C12:C13, C13:C14, C14:O15

Angles: C1–C2–C3 179°, C2–C3–C4 178°, C3–C4–C5 114°, C3–C4–C10 116°, C5–C4–C10 104°, C4–C5–O6 128°, C4–C5–N7 106°, O6–C5–N7 125°, C5–N7–C8 115°, N7–C8–O9 126°, N7–C8–C10 107°, O9–C8–C10 127°, C4–C10–C8 104°, C4–C10–C11 114°, C8–C10–C11 110°, C10–C11–C12 134°, C10–C11–O15 116°, C12–C11–O15 111°, C11–C12–C13 106°, C12–C13–C14 106°, C13–C14–O15 111°, C11–O15–C14 107°

C1: at (6.746, -0.603, 1.210)
C2: at (4.500, -0.251, -0.350)
C3: at (2.642, 0.065, -1.625)
C4: at (0.355, 0.418, -3.100)
C5: at (-0.385, 3.192, -3.476)
O6: at (0.979, 4.963, -3.849)
N7: at (-3.000, 3.270, -3.441)
C8: at (-4.164, 1.037, -2.749)
O9: at (-6.406, 0.676, -2.697)
C10: at (-2.072, -0.822, -2.019)
C11: at (-2.029, -1.141, 0.769)
C12: at (-2.153, -3.178, 2.312)
C13: at (-1.935, -2.221, 4.837)
C14: at (-1.703, 0.316, 4.616)
O15: at (-1.765, 1.018, 2.143)
H16: at (7.902, 1.099, 1.195)
H17: at (6.214, -1.004, 3.154)
H18: at (7.885, -2.165, 0.514)
H19: at (0.653, -0.305, -5.014)
H20: at (-3.979, 4.858, -3.816)
H21: at (-2.466, -2.650, -2.871)
H22: at (-2.363, -5.114, 1.727)
H23: at (-1.958, -3.282, 6.570)
H24: at (-1.504, 1.825, 5.959)

C=C/C=C\OCC(=C)CC(C)=O

Double bonds: C1=C2, C3=C4, C7=C8, C10=O12

Angles: C1–C2–C3 124°, C2–C3–C4 124°, C3–C4–O5 122°, C4–O5–C6 116°, O5–C6–C7 109°, C6–C7–C8 121°, C6–C7–C9 116°, C8–C7–C9 123°, C7–C9–C10 114°, C9–C10–C11 116°, C9–C10–O12 122°, C11–C10–O12 122°

C3=C4 Z: C2 and O5 on the same side

C1: at (4.710, -0.128, -6.082)
C2: at (3.665, -0.751, -3.862)
C3: at (1.599, -2.532, -3.599)
C4: at (0.476, -3.089, -1.398)
O5: at (1.228, -2.016, 0.805)
C6: at (-0.308, -2.507, 2.969)
C7: at (-0.818, -0.056, 4.306)
C8: at (-0.904, 0.062, 6.819)
C9: at (-1.201, 2.205, 2.641)
C10: at (-3.062, 1.769, 0.499)
C11: at (-2.728, 3.399, -1.803)
O12: at (-4.695, 0.171, 0.637)
H13: at (6.246, 1.210, -6.194)
H14: at (4.050, -0.957, -7.830)
H15: at (4.369, 0.102, -2.139)
H16: at (0.888, -3.467, -5.269)
H17: at (-1.091, -4.398, -1.272)
H18: at (0.677, -3.824, 4.209)
H19: at (-2.093, -3.341, 2.363)
H20: at (-1.378, 1.797, 7.786)
H21: at (-0.518, -1.584, 7.968)
H22: at (-1.892, 3.806, 3.749)
H23: at (0.600, 2.783, 1.816)
H24: at (-1.087, 2.700, -2.842)
H25: at (-4.388, 3.288, -2.998)
H26: at (-2.339, 5.352, -1.277)

C/N=C(/CF)C[SiH3]

Double bond: N2=C3

Angles: C1–N2–C3 118°, N2–C3–C4 116°, N2–C3–C6 127°, C4–C3–C6 117°, C3–C4–F5 110°, C3–C6–Si7 112°

N2=C3 Z: C1 and C6 on the same side

C1: at (4.122, -0.869, 0.693)
N2: at (2.269, -1.804, -1.109)
C3: at (0.235, -0.549, -1.404)
C4: at (-1.680, -1.670, -3.182)
F5: at (-2.688, 0.191, -4.738)
C6: at (-0.506, 1.850, -0.089)
Si7: at (-2.393, 1.226, 2.861)
H8: at (5.591, -2.283, 0.929)
H9: at (5.005, 0.860, -0.009)
H10: at (3.298, -0.466, 2.541)
H11: at (-0.776, -3.096, -4.348)
H12: at (-3.252, -2.497, -2.134)
H13: at (-1.677, 2.985, -1.346)
H14: at (1.155, 2.962, 0.411)
H15: at (-4.678, -0.234, 2.210)
H16: at (-3.141, 3.643, 4.028)
H17: at (-0.882, -0.249, 4.682)

CC(C)(C)CC(=O)N=[N+]=[N-]

Double bonds: C6=O7, N8=N9, N9=N10

Angles: C1–C2–C3 110°, C1–C2–C4 109°, C1–C2–C5 110°, C3–C2–C4 109°, C3–C2–C5 111°, C4–C2–C5 107°, C2–C5–C6 113°, C5–C6–O7 125°, C5–C6–N8 112°, O7–C6–N8 123°, C6–N8–N9 112°, N8–N9–N10 175°

C1: at (0.004, 0.781, 2.784)
C2: at (-1.392, 0.230, 0.320)
C3: at (-2.334, -2.496, 0.319)
C4: at (-3.645, 2.017, 0.075)
C5: at (0.350, 0.720, -1.971)
C6: at (2.776, -0.746, -1.862)
O7: at (2.999, -2.967, -2.326)
N8: at (4.851, 0.806, -1.093)
N9: at (6.860, -0.430, -0.957)
N10: at (8.743, -1.397, -0.792)
H11: at (-1.285, 0.586, 4.379)
H12: at (0.766, 2.696, 2.800)
H13: at (1.567, -0.532, 3.076)
H14: at (-3.599, -2.796, 1.919)
H15: at (-3.379, -2.909, -1.411)
H16: at (-0.781, -3.838, 0.451)
H17: at (-3.038, 3.986, 0.130)
H18: at (-4.969, 1.709, 1.624)
H19: at (-4.648, 1.698, -1.697)
H20: at (-0.632, 0.155, -3.690)
H21: at (0.788, 2.727, -2.074)

CS(=O)(=O)C[C@@H](O)[C@@H](O)[SiH3]

Double bonds: S2=O3, S2=O4

Angles: C1–S2–O3 108°, C1–S2–O4 108°, C1–S2–C5 104°, O3–S2–O4 119°, O3–S2–C5 109°, O4–S2–C5 108°, S2–C5–C6 110°, C5–C6–O7 111°, C5–C6–C8 112°, O7–C6–C8 105°, C6–C8–O9 110°, C6–C8–Si10 117°, O9–C8–Si10 108°

C6 [C@@H]: H16, O7, C8 clockwise seen from C5
C8 [C@@H]: H18, O9, Si10 clockwise seen from C6

C1: at (-4.704, -2.954, 2.704)
S2: at (-3.605, -1.637, -0.151)
O3: at (-3.228, -3.641, -1.930)
O4: at (-5.261, 0.428, -0.804)
C5: at (-0.618, -0.332, 0.636)
C6: at (0.345, 1.305, -1.545)
O7: at (-1.095, 3.554, -1.752)
C8: at (3.046, 2.184, -1.093)
O9: at (3.190, 3.642, 1.166)
Si10: at (5.539, -0.363, -0.888)
H11: at (-3.405, -4.424, 3.312)
H12: at (-6.545, -3.762, 2.269)
H13: at (-4.885, -1.470, 4.110)
H14: at (0.632, -1.925, 1.010)
H15: at (-0.822, 0.815, 2.332)
H16: at (0.272, 0.217, -3.306)
H17: at (-2.863, 3.097, -1.780)
H18: at (3.520, 3.370, -2.729)
H19: at (1.948, 4.961, 0.997)
H20: at (5.324, -1.998, -3.139)
H21: at (8.045, 0.840, -0.820)
H22: at (5.173, -1.909, 1.405)

O=[N+]([O-])[C@@H]1C[C@@H]1[SiH3]

Double bond: O1=N2

Angles: O1–N2–O3 125°, O1–N2–C4 117°, O3–N2–C4 118°, N2–C4–C5 117°, N2–C4–C6 118°, C5–C4–C6 60°, C4–C5–C6 60°, C4–C6–C5 59°, C4–C6–Si7 124°, C5–C6–Si7 121°

O1: at (-4.120, 3.672, -0.627)
N2: at (-2.830, 1.847, -0.071)
O3: at (-3.152, 0.499, 1.784)
C4: at (-0.733, 1.218, -1.760)
C5: at (-0.288, -1.521, -2.282)
C6: at (1.535, -0.077, -0.635)
Si7: at (1.884, -0.821, 2.810)
H8: at (-0.539, 2.623, -3.217)
H9: at (-1.541, -2.826, -1.338)
H10: at (0.255, -2.003, -4.188)
H11: at (3.269, 0.489, -1.563)
H12: at (0.354, -3.021, 3.540)
H13: at (1.320, 1.389, 4.405)
H14: at (4.582, -1.469, 3.141)

CC(=O)[C@@H](CN)c1ccccc1

Double bond: C2=O3
Aromatic bonds: C7:C8, C7:C12, C8:C9, C9:C10, C10:C11, C11:C12

Angles: C1–C2–O3 122°, C1–C2–C4 116°, O3–C2–C4 122°, C2–C4–C5 111°, C2–C4–C7 109°, C5–C4–C7 112°, C4–C5–N6 110°, C4–C7–C8 121°, C4–C7–C12 120°, C8–C7–C12 119°, C7–C8–C9 121°, C8–C9–C10 120°, C9–C10–C11 120°, C10–C11–C12 120°, C7–C12–C11 121°

C4 [C@@H]: H16, C5, C7 clockwise seen from C2

C1: at (-1.673, 4.614, 1.554)
C2: at (0.135, 2.580, 2.376)
O3: at (0.501, 2.099, 4.588)
C4: at (1.463, 1.125, 0.278)
C5: at (3.803, -0.235, 1.266)
N6: at (5.602, 1.591, 2.287)
C7: at (-0.391, -0.695, -0.911)
C8: at (-0.728, -0.761, -3.522)
C9: at (-2.396, -2.475, -4.617)
C10: at (-3.751, -4.141, -3.105)
C11: at (-3.431, -4.086, -0.497)
C12: at (-1.762, -2.374, 0.592)
H13: at (-2.910, 3.919, 0.063)
H14: at (-2.771, 5.271, 3.157)
H15: at (-0.587, 6.184, 0.774)
H16: at (2.055, 2.495, -1.149)
H17: at (3.211, -1.668, 2.633)
H18: at (4.684, -1.212, -0.319)
H19: at (7.309, 0.770, 2.525)
H20: at (5.008, 2.149, 4.016)
H21: at (0.325, 0.533, -4.705)
H22: at (-2.633, -2.505, -6.646)
H23: at (-5.052, -5.469, -3.952)
H24: at (-4.483, -5.372, 0.692)
H25: at (-1.527, -2.332, 2.624)

CS(=O)(=O)C[C@@H](N)OC(F)(F)F

Double bonds: S2=O3, S2=O4

Angles: C1–S2–O3 108°, C1–S2–O4 108°, C1–S2–C5 106°, O3–S2–O4 120°, O3–S2–C5 106°, O4–S2–C5 109°, S2–C5–C6 117°, C5–C6–N7 112°, C5–C6–O8 108°, N7–C6–O8 111°, C6–O8–C9 116°, O8–C9–F10 113°, O8–C9–F11 109°, O8–C9–F12 113°, F10–C9–F11 108°, F10–C9–F12 106°, F11–C9–F12 108°

C6 [C@@H]: H18, N7, O8 clockwise seen from C5

C1: at (2.935, -1.318, 2.855)
S2: at (2.840, 1.717, 1.482)
O3: at (3.468, 3.511, 3.405)
O4: at (4.274, 1.644, -0.825)
C5: at (-0.400, 2.284, 0.714)
C6: at (-1.417, 1.019, -1.657)
N7: at (-0.264, 1.931, -3.865)
O8: at (-1.059, -1.751, -1.384)
C9: at (-3.094, -3.058, -0.688)
F10: at (-4.982, -2.902, -2.367)
F11: at (-2.465, -5.463, -0.440)
F12: at (-4.054, -2.264, 1.528)
H13: at (1.666, -1.367, 4.468)
H14: at (4.881, -1.550, 3.473)
H15: at (2.434, -2.722, 1.449)
H16: at (-0.483, 4.327, 0.483)
H17: at (-1.499, 1.757, 2.369)
H18: at (-3.448, 1.334, -1.758)
H19: at (1.639, 1.753, -3.808)
H20: at (-0.978, 1.122, -5.434)